Computed conformers (isolated molecules, atoms numbered as in the SMILES, hydrogens last, ±0.1 kcal/mol)

C=CO[C@@H](/C=C\c1ccc(F)cc1)CCO

conformer	shape	ΔE (kcal/mol)
1	C1-C2-O3-C4 -171°; C2-O3-C4-C5 73°; O3-C4-C5-C6 -135°; C5-C6-C7-C8 -35°; O3-C4-C14-C15 70°	0.00
2	C1-C2-O3-C4 2°; C2-O3-C4-C5 157°; O3-C4-C5-C6 -138°; C5-C6-C7-C8 -124°; O3-C4-C14-C15 170°	0.28
3	C1-C2-O3-C4 0°; C2-O3-C4-C5 158°; O3-C4-C5-C6 -100°; C5-C6-C7-C8 -144°; O3-C4-C14-C15 166°	0.29
4	C1-C2-O3-C4 -1°; C2-O3-C4-C5 158°; O3-C4-C5-C6 -102°; C5-C6-C7-C8 40°; O3-C4-C14-C15 169°	0.96
5	C1-C2-O3-C4 -2°; C2-O3-C4-C5 155°; O3-C4-C5-C6 -100°; C5-C6-C7-C8 40°; O3-C4-C14-C15 -62°	1.38

OCCCc1cncnn1

conformer	shape	ΔE (kcal/mol)
1	H11-O1-C2-C3 -80°; O1-C2-C3-C4 51°; C2-C3-C4-C5 54°; C3-C4-C5-C6 96°; hydrogen bond O1-H···N10 2.17 Å	0.00
2	H11-O1-C2-C3 175°; O1-C2-C3-C4 54°; C2-C3-C4-C5 58°; C3-C4-C5-C6 -106°	1.32
3	H11-O1-C2-C3 -69°; O1-C2-C3-C4 -54°; C2-C3-C4-C5 -61°; C3-C4-C5-C6 99°	1.78
4	H11-O1-C2-C3 179°; O1-C2-C3-C4 -62°; C2-C3-C4-C5 180°; C3-C4-C5-C6 -91°	1.99
5	H11-O1-C2-C3 53°; O1-C2-C3-C4 56°; C2-C3-C4-C5 -73°; C3-C4-C5-C6 145°	2.39

19
OCCCc1cncnn1 conformer 1, 0.00 kcal/mol
O -2.4486 0.0442 0.9362
C -1.8501 -1.0009 0.1971
C -1.3462 -0.5396 -1.1656
C -0.4590 0.7098 -1.0898
C 0.6829 0.5569 -0.1347
C 1.9711 0.1819 -0.5377
N 2.9527 0.0386 0.3332
C 2.6044 0.2769 1.6047
N 1.4046 0.6261 2.0484
N 0.4263 0.7687 1.1547
H -1.7273 0.5474 1.3330
H -2.6099 -1.7685 0.0588
H -1.0333 -1.4523 0.7676
H -2.1976 -0.3059 -1.8052
H -0.7997 -1.3622 -1.6346
H -0.0722 0.9451 -2.0814
H -1.0653 1.5523 -0.7601
H 2.1950 0.0046 -1.5828
H 3.3720 0.1770 2.3580

19
OCCCc1cncnn1 conformer 2, 1.32 kcal/mol
O 2.4113 -0.1965 0.4921
C 1.5138 0.7776 1.0164
C 0.9500 1.5667 -0.1450
C 0.3168 0.6769 -1.2176
C -0.7757 -0.1787 -0.6553
C -0.6167 -1.5536 -0.4403
N -1.5833 -2.2843 0.0862
C -2.6926 -1.5962 0.3856
N -2.8976 -0.2974 0.2089
N -1.9127 0.4272 -0.3238
H 2.8302 -0.6493 1.2249
H 2.0317 1.4516 1.7021
H 0.7061 0.2882 1.5698
H 1.7467 2.1555 -0.6002
H 0.1980 2.2582 0.2372
H -0.1026 1.3063 -2.0014
H 1.0804 0.0400 -1.6607
H 0.3122 -2.0468 -0.6977
H -3.5161 -2.1453 0.8190

19
OCCCc1cncnn1 conformer 3, 1.78 kcal/mol
O -2.1074 0.9781 1.0844
C -1.6953 -0.3793 0.9770
C -0.3417 -0.6326 1.6177
C 0.7541 0.2961 1.0887
C 0.9619 0.1263 -0.3843
C 0.3924 0.9896 -1.3297
N 0.5692 0.8013 -2.6253
C 1.3181 -0.2664 -2.9303
N 1.8730 -1.1208 -2.0806
N 1.6883 -0.9171 -0.7755
H -2.2945 1.1622 2.0067
H -2.4445 -1.0471 1.4081
H -1.6555 -0.5839 -0.0922
H -0.4207 -0.5057 2.7002
H -0.0552 -1.6702 1.4351
H 0.4859 1.3311 1.2965
H 1.6917 0.0747 1.5960
H -0.2154 1.8294 -1.0151
H 1.4955 -0.4658 -3.9774

19
OCCCc1cncnn1 conformer 4, 1.99 kcal/mol
O -2.4707 -0.9396 -1.7514
C -2.3969 0.3666 -1.1923
C -0.9768 0.5884 -0.7253
C -0.5666 -0.4070 0.3602
C 0.8429 -0.1722 0.7997
C 1.9310 -0.8231 0.2038
N 3.1728 -0.5702 0.5730
C 3.2816 0.3439 1.5465
N 2.2915 0.9884 2.1484
N 1.0419 0.7237 1.7626
H -3.3711 -1.0989 -2.0368
H -3.0847 0.4609 -0.3463
H -2.6648 1.1196 -1.9373
H -0.8823 1.6040 -0.3374
H -0.3054 0.4997 -1.5822
H -1.2207 -0.2936 1.2248
H -0.6757 -1.4217 -0.0203
H 1.7770 -1.5584 -0.5772
H 4.2770 0.5896 1.8874

C=CCc1ccc(-c2ccc(Cl)cc2)o1

conformer	shape	ΔE (kcal/mol)
1	C1-C2-C3-C4 118°; C2-C3-C4-C5 -14°; C6-C7-C8-C9 3°	0.00
2	C1-C2-C3-C4 -5°; C2-C3-C4-C5 104°; C6-C7-C8-C9 0°	0.07
3	C1-C2-C3-C4 120°; C2-C3-C4-C5 117°; C6-C7-C8-C9 -172°	0.09
4	C1-C2-C3-C4 -124°; C2-C3-C4-C5 112°; C6-C7-C8-C9 -2°	0.34

CCO[C@@]1(C)C[C@@H](P(C)C)OC[C@@]1(CCO)Cc1ncccn1

conformer	shape	ΔE (kcal/mol)
1	C1-C2-O3-C4 174°; C2-O3-C4-C5 -69°; C6-C7-P8-C9 -73°; C12-C13-C14-C15 175°; C13-C14-C15-O16 76°; O3 on C4 equatorial; C5 on C4 axial; P8 on C7 equatorial; C14 on C13 equatorial; C17 on C13 axial; hydrogen bond O16-H···O3 1.85 Å	0.00
2	C1-C2-O3-C4 166°; C2-O3-C4-C5 -76°; C6-C7-P8-C9 54°; C12-C13-C14-C15 174°; C13-C14-C15-O16 72°; O3 on C4 equatorial; C5 on C4 axial; P8 on C7 equatorial; C14 on C13 equatorial; C17 on C13 axial; hydrogen bond O16-H···O3 1.83 Å	1.57
3	C1-C2-O3-C4 171°; C2-O3-C4-C5 -69°; C6-C7-P8-C9 42°; C12-C13-C14-C15 169°; C13-C14-C15-O16 71°; O3 on C4 equatorial; C5 on C4 axial; P8 on C7 equatorial; C14 on C13 equatorial; C17 on C13 axial; hydrogen bond O16-H···O3 1.82 Å	2.09
4	C1-C2-O3-C4 172°; C2-O3-C4-C5 -71°; C6-C7-P8-C9 177°; C12-C13-C14-C15 177°; C13-C14-C15-O16 -173°; O3 on C4 equatorial; C5 on C4 axial; P8 on C7 equatorial; C14 on C13 equatorial; C17 on C13 axial	2.98

CCO[C@@]1(C)C[C@H](P(C)C)OC[C@@]1(CCO)Cc1ncccn1

conformer	shape	ΔE (kcal/mol)
1	C1-C2-O3-C4 176°; C2-O3-C4-C5 -60°; C6-C7-P8-C9 -178°; C12-C13-C14-C15 30°; C13-C14-C15-O16 -84°; O3 on C4 axial; C5 on C4 equatorial; P8 on C7 equatorial; C14 on C13 axial; C17 on C13 equatorial; hydrogen bond O16-H···O11 1.88 Å	0.00
2	C1-C2-O3-C4 -166°; C2-O3-C4-C5 -41°; C6-C7-P8-C9 68°; C12-C13-C14-C15 39°; C13-C14-C15-O16 -86°; O3 on C4 axial; C5 on C4 equatorial; P8 on C7 equatorial; C14 on C13 axial; C17 on C13 equatorial; hydrogen bond O16-H···O11 1.90 Å	1.30
3	C1-C2-O3-C4 -168°; C2-O3-C4-C5 -48°; C6-C7-P8-C9 72°; C12-C13-C14-C15 -68°; C13-C14-C15-O16 69°; O3 on C4 axial; C5 on C4 equatorial; P8 on C7 equatorial; C14 on C13 axial; C17 on C13 equatorial; hydrogen bond O16-H···O11 1.83 Å	3.38
4	C1-C2-O3-C4 -76°; C2-O3-C4-C5 -27°; C6-C7-P8-C9 -176°; C12-C13-C14-C15 -68°; C13-C14-C15-O16 67°; O3 on C4 axial; C5 on C4 equatorial; P8 on C7 equatorial; C14 on C13 axial; C17 on C13 equatorial; hydrogen bond O16-H···O11 1.80 Å	4.90
5	C1-C2-O3-C4 109°; C2-O3-C4-C5 -53°; C6-C7-P8-C9 -176°; C12-C13-C14-C15 -62°; C13-C14-C15-O16 68°; O3 on C4 axial; C5 on C4 equatorial; P8 on C7 equatorial; C14 on C13 axial; C17 on C13 equatorial; hydrogen bond O16-H···O11 1.81 Å	4.92

CCO[C@@]1(C)C[C@H](P(C)C)OC[C@]1(CCO)Cc1ncccn1

conformer	shape	ΔE (kcal/mol)
1	C1-C2-O3-C4 -172°; C2-O3-C4-C5 -47°; C6-C7-P8-C9 165°; C12-C13-C14-C15 -54°; C13-C14-C15-O16 -63°; O3 on C4 equatorial; C5 on C4 axial; P8 on C7 axial; C14 on C13 axial; C17 on C13 equatorial; hydrogen bond O16-H···N23 1.99 Å	0.00
2	C1-C2-O3-C4 -176°; C2-O3-C4-C5 -57°; C6-C7-P8-C9 162°; C12-C13-C14-C15 -31°; C13-C14-C15-O16 86°; O3 on C4 equatorial; C5 on C4 axial; P8 on C7 axial; C14 on C13 axial; C17 on C13 equatorial; hydrogen bond O16-H···O11 1.89 Å	2.66
3	C1-C2-O3-C4 -171°; C2-O3-C4-C5 -55°; C6-C7-P8-C9 -75°; C12-C13-C14-C15 67°; C13-C14-C15-O16 -173°; O3 on C4 axial; C5 on C4 equatorial; P8 on C7 equatorial; C14 on C13 equatorial; C17 on C13 axial	3.13
4	C1-C2-O3-C4 178°; C2-O3-C4-C5 -63°; C6-C7-P8-C9 49°; C12-C13-C14-C15 78°; C13-C14-C15-O16 -58°; O3 on C4 axial; C5 on C4 equatorial; P8 on C7 equatorial; C14 on C13 equatorial; C17 on C13 axial; hydrogen bond O16-H···O3 1.98 Å	3.29
5	C1-C2-O3-C4 178°; C2-O3-C4-C5 -64°; C6-C7-P8-C9 71°; C12-C13-C14-C15 -52°; C13-C14-C15-O16 -168°; O3 on C4 axial; C5 on C4 equatorial; P8 on C7 equatorial; C14 on C13 equatorial; C17 on C13 axial	4.89